## Geometry, computed (isolated molecules, Å, at the energy minimum)

24
C6H14N2O2
H -0.329 -3.540 0.187
H 0.999 -1.983 -0.834
O 0.836 3.323 -1.530
H -1.011 -3.220 1.785
O 1.689 0.710 -1.236
H -0.674 1.568 -2.636
H -1.114 3.798 -1.431
C -0.023 -0.827 2.100
C -0.455 3.008 -1.072
H 0.746 -3.351 1.589
C -0.978 1.674 -1.593
H -0.506 3.003 0.024
H -0.882 -1.032 2.736
H 1.913 -1.189 0.448
H 1.364 2.512 -1.468
H -2.066 1.674 -1.552
C 0.736 0.104 -0.757
H 0.009 0.243 1.897
N -0.151 -1.566 0.851
C -0.181 -2.995 1.118
N -0.539 0.512 -0.834
C 0.936 -1.226 -0.050
H 0.891 -1.103 2.645
H -1.207 -0.097 -0.388
SMILES: CN(C)CC(=O)NCCO

20
C5H11ClN2O
H 0.828 0.887 3.336
C 0.117 -1.114 -2.291
H 1.889 -0.024 -0.860
H 0.313 -0.814 3.586
N -0.134 -0.493 -1.000
C 0.923 0.445 -0.664
O 1.296 1.906 1.206
H 1.059 -1.658 -2.260
C 0.193 0.081 2.990
Cl -1.513 0.625 3.270
H -1.462 0.976 -1.772
H -1.617 0.638 -0.037
H -2.212 -0.536 -1.215
C 0.904 0.831 0.804
H -0.682 -1.818 -2.514
N 0.459 -0.169 1.626
H 0.164 -0.376 -3.104
H 0.019 -0.946 1.155
C -1.424 0.186 -1.009
H 0.878 1.374 -1.246
SMILES: CN(C)CC(=O)NCCl

20
C5H11FN2O
N -1.101 -0.034 0.207
H -1.522 1.762 1.189
C -2.475 -0.505 0.264
C -0.849 0.912 1.286
C -0.171 -1.147 0.291
H -1.003 0.453 2.273
H -3.151 0.344 0.185
C 1.232 -0.775 -0.158
C 2.479 0.791 -1.525
H 2.390 1.171 -2.539
N 1.263 0.213 -1.104
H -0.512 -1.946 -0.369
O 2.218 -1.350 0.252
H 0.176 1.276 1.233
H -2.694 -1.034 1.203
H 0.385 0.682 -1.268
H -0.088 -1.564 1.303
H -2.668 -1.180 -0.567
H 3.271 0.055 -1.434
F 2.819 1.876 -0.721
SMILES: CN(C)CC(=O)NCF

21
C5H12N2O2
C -1.847 -1.934 0.513
O 1.827 2.840 -0.316
H -2.803 -1.608 0.918
N -1.036 -0.769 0.198
H 1.659 2.596 1.676
C 1.278 -0.040 -0.258
C 0.263 -1.166 -0.319
H -1.120 0.951 -0.999
H 0.225 -1.518 -1.357
H 0.197 0.813 1.209
C 1.945 2.009 0.809
H 2.186 2.334 -1.052
O 2.216 0.036 -1.039
C -1.725 0.074 -0.770
H -2.672 0.409 -0.352
H 0.655 -1.980 0.294
H 2.972 1.663 0.921
N 1.088 0.850 0.741
H -1.342 -2.541 1.262
H -1.926 -0.463 -1.708
H -2.041 -2.557 -0.371
SMILES: CN(C)CC(=O)NCO

21
C5H12N2OS
H -2.025 -2.862 -0.147
H 1.553 2.627 1.405
S -1.010 -3.387 0.549
C -0.173 0.914 -0.877
H 0.468 1.280 -1.681
H -0.854 -0.066 1.463
C 1.049 2.485 0.451
H 0.278 3.262 0.350
O -1.364 -0.955 -1.811
C -0.450 0.946 1.493
H 1.777 2.613 -0.348
H 0.065 1.083 2.441
H 1.097 -0.973 0.102
N 0.496 -1.392 -0.592
C -0.427 -0.561 -1.138
C 0.276 -2.809 -0.608
H 1.190 -3.321 -0.322
H -0.008 -3.111 -1.611
H -1.139 1.429 -0.958
N 0.489 1.144 0.396
H -1.289 1.655 1.443
SMILES: CN(C)CC(=O)NCS

31
C12H15N3O
H -0.150 2.717 2.540
C -0.974 2.097 -0.615
H -0.911 -3.350 0.460
H -0.332 1.236 -0.803
C -0.180 -2.918 -0.211
H -0.970 0.145 1.455
H -1.624 4.327 0.732
N -1.213 2.240 0.815
C 0.663 -1.909 0.246
C 0.930 -3.278 -3.739
H -0.490 2.987 -1.039
C 0.049 2.377 1.522
H -3.017 3.248 0.536
C 1.609 -1.361 -0.626
H -2.286 3.457 2.132
O 2.020 1.018 1.704
H -1.920 1.938 -1.129
H 2.431 -1.388 -2.609
C -2.076 3.383 1.067
H 1.519 -1.326 2.124
C 0.803 1.062 1.628
C 0.540 -1.371 1.650
H 2.268 -0.581 -0.266
C -0.096 -3.377 -1.519
C 0.844 -2.817 -2.383
N 0.001 -0.027 1.671
H -0.103 -2.019 2.245
N 0.996 -3.648 -4.835
H -0.752 -4.158 -1.873
C 1.700 -1.808 -1.933
H 0.727 3.103 1.055
SMILES: CN(C)CC(=O)NCc1ccc(C#N)cc1